## Electron affinities of radicals (calculated, isolated molecules, 298.15 K, machine-learned potential, ±0.02 eV)

radical,anion,electron affinity (eV)
[NH]Nc1ccnnc1,[NH-]Nc1ccnnc1,1.332
N[N]c1ccnnc1,N[N-]c1ccnnc1,2.009
CCN1CCC([O])C1,CCN1CCC([O-])C1,1.977
[CH2]C(=O)COc1ccccc1,[CH2-]C(=O)COc1ccccc1,2.170
CC(=O)[CH]Oc1ccccc1,CC(=O)[CH-]Oc1ccccc1,1.814